# Enthalpies of isomers (calculated, gas phase, 298.15 K)

## C7H7N3O4 (±3 kJ/mol)

| isomer | relative enthalpy (kJ/mol) |
| --- | --- |
| CC(=O)NC(=O)c1nc(C(C)=O)no1 | 0 |
| C=COC(=O)c1cnnn1C(=O)OC | 106 |
| O=C(O)[C@@H](Nc1ccncc1)[N+](=O)[O-] | 171 |
| CC(=O)O/N=C/c1nnoc1C(C)=O | 256 |
| O=C(NO)Nc1ccc([N+](=O)[O-])cc1 | 267 |
| CC(=O)Nc1cccnc1O[N+](=O)[O-] | 270 |
| NC(=O)c1cc(NO)ccc1[N+](=O)[O-] | 301 |
| O=[N+]([O-])CNc1cccc([N+](=O)[O-])c1 | 449 |

## C21H30OS (±1.4 kJ/mol)

| isomer | relative enthalpy (kJ/mol) |
| --- | --- |
| CO[C@@]12CCCC[C@@H]1[C@H](Cc1cccc3c1CCCC3)SCC2 | 0 |
| CO[C@@]12CCCC[C@@H]1[C@@H](Cc1cccc3c1CCCC3)SCC2 | 9 |
| CO[C@@]12CCCC[C@H]1[C@H](Cc1cccc3c1CCCC3)SCC2 | 12 |
| CO[C@@]12CCCC[C@H]1[C@@H](Cc1cccc3c1CCCC3)SCC2 | 35 |

## C9H9ClN2O2 (±1 kJ/mol)

| isomer | relative enthalpy (kJ/mol) |
| --- | --- |
| NCC(=O)O/N=C/c1ccc(Cl)cc1 | 0 |
| NCC(=O)O/N=C\c1ccc(Cl)cc1 | 9 |

## C6H10BrNO (±0.8 kJ/mol)

| isomer | relative enthalpy (kJ/mol) |
| --- | --- |
| O/N=C(\Br)CC1CCC1 | 0 |
| O/N=C(/Br)CC1CCC1 | 12 |

## C8H14F2O (±0.9 kJ/mol)

| isomer | relative enthalpy (kJ/mol) |
| --- | --- |
| CCO[C@@H]1CCC[C@@H]1C(F)F | 0 |
| CCO[C@@H]1CCC[C@H]1C(F)F | 1 |

## C14H20N6O3S (±4 kJ/mol)

| isomer | relative enthalpy (kJ/mol) |
| --- | --- |
| COC(=O)N[C@@]12CCS[C@@H](NN)[C@@H]1C[C@@H]2NC(=O)c1ccncn1 | 0 |
| Cc1ncc(NS(=O)(=O)C2CCCCCC2)cc1Oc1nnn[nH]1 | 125 |
| CS[C@@]1(O)CO[C@@H]2C[C@@]21NC(=O)N[C@@]12NCCC[C@@H]1c1[nH]nnc12 | 283 |